## Computed enthalpies of isomers (isolated molecules, 298.15 K)

### C4H9FO (±1.2 kJ/mol)

| isomer | enthalpy above the lowest of these (kJ/mol) |
| --- | --- |
| CC(C)(F)CO | 0.0 |
| CC(C)(O)CF | 6.9 |
| C[C@H](F)CCO | 20.5 |
| CCCOCF | 47.6 |
| COC[C@H](C)F | 67.5 |
| COCCCF | 79.6 |

### C8H11NO5 (±1 kJ/mol)

| isomer | enthalpy above the lowest of these (kJ/mol) |
| --- | --- |
| C=C[C@H](OC/C=C/[N+](=O)[O-])OC(C)=O | 0.0 |
| C=C[C@H](OC/C=C\[N+](=O)[O-])OC(C)=O | 7.8 |

### C12H10N2O2S (±1.1 kJ/mol)

| isomer | enthalpy above the lowest of these (kJ/mol) |
| --- | --- |
| O=C(Cc1ccncc1)O/N=C\c1cccs1 | 0.0 |
| O=C(Cc1ccncc1)O/N=C/c1cccs1 | 1.3 |

### C4H9NOSi (±0.7 kJ/mol)

| isomer | enthalpy above the lowest of these (kJ/mol) |
| --- | --- |
| CO/N=C/C=C/[SiH3] | 0.0 |
| CO/N=C\C=C\[SiH3] | 4.9 |
| CO/N=C/C=C\[SiH3] | 7.6 |
| CO/N=C\C=C/[SiH3] | 12.3 |

### C7H6N4O2S2 (±3 kJ/mol)

| isomer | enthalpy above the lowest of these (kJ/mol) |
| --- | --- |
| O=C(CSc1cnsc1)Nc1ncno1 | 0.0 |
| O=S(=O)(Nc1ccccc1)c1nnns1 | 82.1 |

### C12H15NO (±1 kJ/mol)

| isomer | enthalpy above the lowest of these (kJ/mol) |
| --- | --- |
| C=C(/C=C/N(C)C)Oc1ccccc1 | 0.0 |
| C=C(/C=C\N(C)C)Oc1ccccc1 | 24.1 |

### C12H20N6O3Si (±4 kJ/mol)

| isomer | enthalpy above the lowest of these (kJ/mol) |
| --- | --- |
| C[Si](C)(C)N(CNO)C(=O)c1cc(Cc2[nH]ncc2N)on1 | 0.0 |
| C[Si](C)(C)c1noc2c1[C@H](C[C@H](O)Nc1nnno1)CCN2 | 41.5 |
| CC(=O)c1cc(N(C)[C@H](C)OC[Si](C)(C)c2nnon2)n[nH]1 | 102.6 |

### C10H16O2 (±0.9 kJ/mol)

| isomer | enthalpy above the lowest of these (kJ/mol) |
| --- | --- |
| C=CC(=O)/C=C/[C@H](O)C(C)(C)C | 0.0 |
| C=CC(=O)/C=C\[C@H](O)C(C)(C)C | 0.1 |